# Conformers (computed, gas phase, atoms numbered as in the SMILES, hydrogens last, from a machine-learned potential, ±0.1 kcal/mol)

## CCC(=O)NCOC(C)=O

conformer: shape | energy above the lowest (kcal/mol)
1: C1-C2-C3-O4 8°; C2-C3-N5-C6 -173°; C3-N5-C6-O7 89°; N5-C6-O7-C8 68°; C6-O7-C8-C9 179° | 0.00
2: C1-C2-C3-O4 1°; C2-C3-N5-C6 -174°; C3-N5-C6-O7 90°; N5-C6-O7-C8 68°; C6-O7-C8-C9 180° | 0.01
3: C1-C2-C3-O4 94°; C2-C3-N5-C6 169°; C3-N5-C6-O7 -84°; N5-C6-O7-C8 -67°; C6-O7-C8-C9 180° | 0.60
4: C1-C2-C3-O4 -1°; C2-C3-N5-C6 -14°; C3-N5-C6-O7 -75°; N5-C6-O7-C8 -72°; C6-O7-C8-C9 177° | 2.09
5: C1-C2-C3-O4 -2°; C2-C3-N5-C6 -173°; C3-N5-C6-O7 83°; N5-C6-O7-C8 180°; C6-O7-C8-C9 177° | 2.78

## CON1CC[C@@H](C(C)C)CC1=O

1: C1-O2-N3-C4 -130°; C5-C6-C7-C8 -58° | 0.00
2: C1-O2-N3-C4 -127°; C5-C6-C7-C8 -171° | 0.26
3: C1-O2-N3-C4 104°; C5-C6-C7-C8 52° | 1.32
4: C1-O2-N3-C4 102°; C5-C6-C7-C8 -174° | 1.37
5: C1-O2-N3-C4 132°; C5-C6-C7-C8 -162° | 3.63

## C=C/C=C/[C@@H]1C[C@@H]1SC

1: C1-C2-C3-C4 179°; C3-C4-C5-C6 -145°; C6-C7-S8-C9 -145° | 0.00
2: C1-C2-C3-C4 180°; C3-C4-C5-C6 -145°; C6-C7-S8-C9 74° | 1.12
3: C1-C2-C3-C4 -179°; C3-C4-C5-C6 10°; C6-C7-S8-C9 -143° | 1.56
4: C1-C2-C3-C4 179°; C3-C4-C5-C6 -29°; C6-C7-S8-C9 74° | 2.64

## C=C/C=C\[C@@H]1C[C@@H]1SC

1: C1-C2-C3-C4 -180°; C3-C4-C5-C6 -145°; C6-C7-S8-C9 -146° | 0.00
2: C1-C2-C3-C4 179°; C3-C4-C5-C6 -147°; C6-C7-S8-C9 76° | 1.18
3: C1-C2-C3-C4 -177°; C3-C4-C5-C6 -74°; C6-C7-S8-C9 74° | 2.59
4: C1-C2-C3-C4 -37°; C3-C4-C5-C6 -164°; C6-C7-S8-C9 -145° | 2.64